# Proton affinities, calculated (isolated molecules, 298.15 K, from a machine-learned potential, ±0.5 kcal/mol)

## C=CC(Br)SC#N

ion formed	atom	proton affinity (kcal/mol)
C=CC(Br)SC#[NH+]	N	189.5
C=CC(Br)[SH+]C#N	S	164.8

## FC(F)(F)N1CCNCC1

ion formed	atom	proton affinity (kcal/mol)
FC(F)(F)N1CC[NH2+]CC1	N	217.4
FC(F)(F)[NH+]1CCNCC1	N	206.4

## OB(O)C=COc1ccccc1

ion formed	atom	proton affinity (kcal/mol)
OB(O)C=C[OH+]c1ccccc1	O	196.8
OB([OH2+])C=COc1ccccc1	O	196.4

## C=COCC=CCO

ion formed	atom	proton affinity (kcal/mol)
C=COCC=CC[OH2+]	O	203.6
C=C[OH+]CC=CCO	O	203.4

## CC(C)C(Nc1nccnn1)c1ccccc1

ion formed	atom	proton affinity (kcal/mol)
CC(C)C(Nc1nccn[nH+]1)c1ccccc1	N	231.4
CC(C)C(Nc1ncc[nH+]n1)c1ccccc1	N	222.8
CC(C)C(Nc1nncc[nH+]1)c1ccccc1	N	220.0
CC(C)C([NH2+]c1nccnn1)c1ccccc1	N	213.9

## O=CCNC(=O)CCO

ion formed	atom	proton affinity (kcal/mol)
O=CCNC(=[OH+])CCO	O	217.3

## O=C(CCl)Cc1ccccc1

ion formed	atom	proton affinity (kcal/mol)
[OH+]=C(CCl)Cc1ccccc1	O	197.8

## CC(N)C(=O)OCCN

ion formed	atom	proton affinity (kcal/mol)
CC(N)C(=O)OCC[NH3+]	N	228.1
CC([NH3+])C(=O)OCCN	N	227.4

## OOC=CCC1CC1

ion formed	atom	proton affinity (kcal/mol)
O[OH+]C=CCC1CC1	O	189.0

## COC(=O)CCc1cccc(CO)c1

ion formed	atom	proton affinity (kcal/mol)
COC(=[OH+])CCc1cccc(CO)c1	O	209.6
COC(=O)CCc1cccc(C[OH2+])c1	O	208.2
C[OH+]C(=O)CCc1cccc(CO)c1	O	196.6

## O=C(O)CNC(=O)c1cccc(Cl)c1

ion formed	atom	proton affinity (kcal/mol)
O=C(O)CNC(=[OH+])c1cccc(Cl)c1	O	213.6